# Conformers of C[S@](=O)[C@@H]1C=N1, computed (gas phase, atoms numbered as in the SMILES, hydrogens last, from a machine-learned potential, ±0.4 kJ/mol)

{"conformer": "1", "shape": "C1-S2-C4-C5 108°", "delta_e_kj_per_mol": 0.0}
{"conformer": "2", "shape": "C1-S2-C4-C5 -95°", "delta_e_kj_per_mol": 12.3}